Bond dissociation enthalpy by substituent (calculated, gas phase, 298.15 K, ±2 kJ/mol)

{"substituent": "aminomethyl", "molecule": "NCCC(O)C[N+](=O)[O-]", "product": "NCC[C](O)C[N+](=O)[O-] + [H]", "bond_dissociation_enthalpy_kj_per_mol": 379.7}
{"substituent": "nitro", "molecule": "O=[N+]([O-])CC(O)C[N+](=O)[O-]", "product": "O=[N+]([O-])C[C](O)C[N+](=O)[O-] + [H]", "bond_dissociation_enthalpy_kj_per_mol": 380.2}
{"substituent": "acetamido", "molecule": "CC(=O)NCC(O)C[N+](=O)[O-]", "product": "CC(=O)NC[C](O)C[N+](=O)[O-] + [H]", "bond_dissociation_enthalpy_kj_per_mol": 380.8}
{"substituent": "tert-butyl", "molecule": "CC(C)(C)CC(O)C[N+](=O)[O-]", "product": "CC(C)(C)C[C](O)C[N+](=O)[O-] + [H]", "bond_dissociation_enthalpy_kj_per_mol": 382.9}
{"substituent": "methylthio", "molecule": "CSCC(O)C[N+](=O)[O-]", "product": "CSC[C](O)C[N+](=O)[O-] + [H]", "bond_dissociation_enthalpy_kj_per_mol": 383.6}
{"substituent": "acetyl", "molecule": "CC(=O)CC(O)C[N+](=O)[O-]", "product": "CC(=O)C[C](O)C[N+](=O)[O-] + [H]", "bond_dissociation_enthalpy_kj_per_mol": 383.9}
{"substituent": "carboxy", "molecule": "O=C(O)CC(O)C[N+](=O)[O-]", "product": "O=C(O)C[C](O)C[N+](=O)[O-] + [H]", "bond_dissociation_enthalpy_kj_per_mol": 384.2}
{"substituent": "methoxycarbonyl", "molecule": "COC(=O)CC(O)C[N+](=O)[O-]", "product": "COC(=O)C[C](O)C[N+](=O)[O-] + [H]", "bond_dissociation_enthalpy_kj_per_mol": 384.7}
{"substituent": "amino", "molecule": "NCC(O)C[N+](=O)[O-]", "product": "NC[C](O)C[N+](=O)[O-] + [H]", "bond_dissociation_enthalpy_kj_per_mol": 384.8}
{"substituent": "mercapto", "molecule": "O=[N+]([O-])CC(O)CS", "product": "O=[N+]([O-])C[C](O)CS + [H]", "bond_dissociation_enthalpy_kj_per_mol": 385.7}
{"substituent": "vinyl", "molecule": "C=CCC(O)C[N+](=O)[O-]", "product": "C=CC[C](O)C[N+](=O)[O-] + [H]", "bond_dissociation_enthalpy_kj_per_mol": 390.0}
{"substituent": "chloro", "molecule": "O=[N+]([O-])CC(O)CCl", "product": "O=[N+]([O-])C[C](O)CCl + [H]", "bond_dissociation_enthalpy_kj_per_mol": 390.4}
{"substituent": "phenyl", "molecule": "O=[N+]([O-])CC(O)Cc1ccccc1", "product": "O=[N+]([O-])C[C](O)Cc1ccccc1 + [H]", "bond_dissociation_enthalpy_kj_per_mol": 390.9}
{"substituent": "H", "molecule": "CC(O)C[N+](=O)[O-]", "product": "C[C](O)C[N+](=O)[O-] + [H]", "bond_dissociation_enthalpy_kj_per_mol": 391.8}
{"substituent": "hydroxy", "molecule": "O=[N+]([O-])CC(O)CO", "product": "O=[N+]([O-])C[C](O)CO + [H]", "bond_dissociation_enthalpy_kj_per_mol": 392.3}
{"substituent": "ethyl", "molecule": "CCCC(O)C[N+](=O)[O-]", "product": "CCC[C](O)C[N+](=O)[O-] + [H]", "bond_dissociation_enthalpy_kj_per_mol": 392.6}
{"substituent": "methyl", "molecule": "CCC(O)C[N+](=O)[O-]", "product": "CC[C](O)C[N+](=O)[O-] + [H]", "bond_dissociation_enthalpy_kj_per_mol": 393.0}
{"substituent": "formyl", "molecule": "O=CCC(O)C[N+](=O)[O-]", "product": "O=CC[C](O)C[N+](=O)[O-] + [H]", "bond_dissociation_enthalpy_kj_per_mol": 395.1}
{"substituent": "ethynyl", "molecule": "C#CCC(O)C[N+](=O)[O-]", "product": "C#CC[C](O)C[N+](=O)[O-] + [H]", "bond_dissociation_enthalpy_kj_per_mol": 396.0}
{"substituent": "cyano", "molecule": "N#CCC(O)C[N+](=O)[O-]", "product": "N#CC[C](O)C[N+](=O)[O-] + [H]", "bond_dissociation_enthalpy_kj_per_mol": 396.8}

{"substituent": "tert-butyl", "molecule": "CC(CC(C)(C)C)CC(F)(F)F", "product": "CC([CH]C(F)(F)F)CC(C)(C)C + [H]", "bond_dissociation_enthalpy_kj_per_mol": 417.8}
{"substituent": "ethyl", "molecule": "CCCC(C)CC(F)(F)F", "product": "CCCC(C)[CH]C(F)(F)F + [H]", "bond_dissociation_enthalpy_kj_per_mol": 420.5}
{"substituent": "isopropyl", "molecule": "CC(C)CC(C)CC(F)(F)F", "product": "CC(C)CC(C)[CH]C(F)(F)F + [H]", "bond_dissociation_enthalpy_kj_per_mol": 422.0}
{"substituent": "acetoxy", "molecule": "CC(=O)OCC(C)CC(F)(F)F", "product": "CC(=O)OCC(C)[CH]C(F)(F)F + [H]", "bond_dissociation_enthalpy_kj_per_mol": 424.2}
{"substituent": "cyclopropyl", "molecule": "CC(CC1CC1)CC(F)(F)F", "product": "CC([CH]C(F)(F)F)CC1CC1 + [H]", "bond_dissociation_enthalpy_kj_per_mol": 424.9}
{"substituent": "hydroxy", "molecule": "CC(CO)CC(F)(F)F", "product": "CC([CH]C(F)(F)F)CO + [H]", "bond_dissociation_enthalpy_kj_per_mol": 424.9}
{"substituent": "H", "molecule": "CC(C)CC(F)(F)F", "product": "CC(C)[CH]C(F)(F)F + [H]", "bond_dissociation_enthalpy_kj_per_mol": 425.0}
{"substituent": "acetyl", "molecule": "CC(=O)CC(C)CC(F)(F)F", "product": "CC(=O)CC(C)[CH]C(F)(F)F + [H]", "bond_dissociation_enthalpy_kj_per_mol": 425.7}
{"substituent": "mercapto", "molecule": "CC(CS)CC(F)(F)F", "product": "CC([CH]C(F)(F)F)CS + [H]", "bond_dissociation_enthalpy_kj_per_mol": 426.3}
{"substituent": "methoxycarbonyl", "molecule": "COC(=O)CC(C)CC(F)(F)F", "product": "COC(=O)CC(C)[CH]C(F)(F)F + [H]", "bond_dissociation_enthalpy_kj_per_mol": 426.4}
{"substituent": "methoxy", "molecule": "COCC(C)CC(F)(F)F", "product": "COCC(C)[CH]C(F)(F)F + [H]", "bond_dissociation_enthalpy_kj_per_mol": 426.5}
{"substituent": "carbamoyl", "molecule": "CC(CC(N)=O)CC(F)(F)F", "product": "CC([CH]C(F)(F)F)CC(N)=O + [H]", "bond_dissociation_enthalpy_kj_per_mol": 426.5}
{"substituent": "carboxy", "molecule": "CC(CC(=O)O)CC(F)(F)F", "product": "CC([CH]C(F)(F)F)CC(=O)O + [H]", "bond_dissociation_enthalpy_kj_per_mol": 426.7}
{"substituent": "methylsulfonyl", "molecule": "CC(CC(F)(F)F)CS(C)(=O)=O", "product": "CC([CH]C(F)(F)F)CS(C)(=O)=O + [H]", "bond_dissociation_enthalpy_kj_per_mol": 426.7}
{"substituent": "dimethylamino", "molecule": "CC(CN(C)C)CC(F)(F)F", "product": "CC([CH]C(F)(F)F)CN(C)C + [H]", "bond_dissociation_enthalpy_kj_per_mol": 426.7}
{"substituent": "vinyl", "molecule": "C=CCC(C)CC(F)(F)F", "product": "C=CCC(C)[CH]C(F)(F)F + [H]", "bond_dissociation_enthalpy_kj_per_mol": 426.9}
{"substituent": "nitro", "molecule": "CC(C[N+](=O)[O-])CC(F)(F)F", "product": "CC([CH]C(F)(F)F)C[N+](=O)[O-] + [H]", "bond_dissociation_enthalpy_kj_per_mol": 426.9}
{"substituent": "amino", "molecule": "CC(CN)CC(F)(F)F", "product": "CC([CH]C(F)(F)F)CN + [H]", "bond_dissociation_enthalpy_kj_per_mol": 427.3}
{"substituent": "cyano", "molecule": "CC(CC#N)CC(F)(F)F", "product": "CC([CH]C(F)(F)F)CC#N + [H]", "bond_dissociation_enthalpy_kj_per_mol": 427.9}
{"substituent": "bromo", "molecule": "CC(CBr)CC(F)(F)F", "product": "CC([CH]C(F)(F)F)CBr + [H]", "bond_dissociation_enthalpy_kj_per_mol": 428.4}

{"substituent": "aminomethyl", "molecule": "NCCSCN", "product": "NCC[S] + [CH2]N", "bond_dissociation_enthalpy_kj_per_mol": 280.8}
{"substituent": "H", "molecule": "CSCN", "product": "C[S] + [CH2]N", "bond_dissociation_enthalpy_kj_per_mol": 281.2}
{"substituent": "ethyl", "molecule": "CCCSCN", "product": "CCC[S] + [CH2]N", "bond_dissociation_enthalpy_kj_per_mol": 282.5}
{"substituent": "benzyl", "molecule": "NCSCCc1ccccc1", "product": "[CH2]N + [S]CCc1ccccc1", "bond_dissociation_enthalpy_kj_per_mol": 283.1}
{"substituent": "mercapto", "molecule": "NCSCS", "product": "[CH2]N + [S]CS", "bond_dissociation_enthalpy_kj_per_mol": 283.1}
{"substituent": "cyclopropyl", "molecule": "NCSCC1CC1", "product": "[CH2]N + [S]CC1CC1", "bond_dissociation_enthalpy_kj_per_mol": 284.6}
{"substituent": "carbamoyl", "molecule": "NCSCC(N)=O", "product": "[CH2]N + NC(=O)C[S]", "bond_dissociation_enthalpy_kj_per_mol": 287.8}
{"substituent": "fluoro", "molecule": "NCSCF", "product": "[CH2]N + FC[S]", "bond_dissociation_enthalpy_kj_per_mol": 288.3}
{"substituent": "vinyl", "molecule": "C=CCSCN", "product": "C=CC[S] + [CH2]N", "bond_dissociation_enthalpy_kj_per_mol": 291.0}
{"substituent": "4-methoxyphenyl", "molecule": "COc1ccc(CSCN)cc1", "product": "COc1ccc(C[S])cc1 + [CH2]N", "bond_dissociation_enthalpy_kj_per_mol": 291.5}
{"substituent": "acetamido", "molecule": "CC(=O)NCSCN", "product": "CC(=O)NC[S] + [CH2]N", "bond_dissociation_enthalpy_kj_per_mol": 291.7}
{"substituent": "phenyl", "molecule": "NCSCc1ccccc1", "product": "[CH2]N + [S]Cc1ccccc1", "bond_dissociation_enthalpy_kj_per_mol": 292.2}
{"substituent": "hydroxy", "molecule": "NCSCO", "product": "[CH2]N + OC[S]", "bond_dissociation_enthalpy_kj_per_mol": 292.2}
{"substituent": "hydroxymethyl", "molecule": "NCSCCO", "product": "[CH2]N + OCC[S]", "bond_dissociation_enthalpy_kj_per_mol": 293.1}
{"substituent": "formyl", "molecule": "NCSCC=O", "product": "[CH2]N + O=CC[S]", "bond_dissociation_enthalpy_kj_per_mol": 293.8}
{"substituent": "acetyl", "molecule": "CC(=O)CSCN", "product": "CC(=O)C[S] + [CH2]N", "bond_dissociation_enthalpy_kj_per_mol": 293.9}
{"substituent": "carboxy", "molecule": "NCSCC(=O)O", "product": "[CH2]N + O=C(O)C[S]", "bond_dissociation_enthalpy_kj_per_mol": 294.6}
{"substituent": "methoxycarbonyl", "molecule": "COC(=O)CSCN", "product": "COC(=O)C[S] + [CH2]N", "bond_dissociation_enthalpy_kj_per_mol": 295.3}
{"substituent": "cyano", "molecule": "N#CCSCN", "product": "N#CC[S] + [CH2]N", "bond_dissociation_enthalpy_kj_per_mol": 296.3}
{"substituent": "methylsulfonyl", "molecule": "CS(=O)(=O)CSCN", "product": "CS(=O)(=O)C[S] + [CH2]N", "bond_dissociation_enthalpy_kj_per_mol": 301.2}